Relaxed molecules: computed positions (bohr); atoms in the order of the SMILES, hydrogens last

# NC(=O)[C@@H](CF)C(=O)O

Bonds of each atom but hydrogen, with their lengths:
N1: C2 2.534, H10 1.898, H11 1.900
C2: N1 2.534, O3 2.322, C4 2.883
O3: C2 2.322
C4: C2 2.883, C5 2.870, C7 2.912, H12 2.070
C5: C4 2.870, F6 2.645, H13 2.056, H14 2.045
F6: C5 2.645
C7: C4 2.912, O8 2.273, O9 2.498
O8: C7 2.273
O9: C7 2.498, H15 1.866

Double bonds: C2=O3, C7=O8

15
NC(=O)[C@@H](CF)C(=O)O
N -0.092 -3.282 1.976
C -1.443 -1.440 0.880
O -3.726 -1.650 0.512
C -0.029 0.961 0.139
C 2.807 0.681 -0.200
F 3.913 -0.032 2.094
C -1.105 2.275 -2.226
O 0.249 3.517 -3.565
O -3.560 2.042 -2.623
H 1.699 -2.986 2.531
H -1.041 -4.810 2.588
H -0.359 2.286 1.695
H 3.266 -0.766 -1.586
H 3.628 2.467 -0.765
H -4.209 0.742 -1.453

# C#C[C@@H]1N[C@@H]1c1ccc(F)cc1

Bonds of each atom but hydrogen, with their lengths:
C1: C2 2.277, H13 2.007
C2: C1 2.277, C3 2.720
C3: C2 2.720, N4 2.783, C5 2.832, H14 2.046
N4: C3 2.783, C5 2.763, H15 1.913
C5: C3 2.832, N4 2.763, C6 2.806, H16 2.047
C6: C5 2.806, C7 2.632, C12 2.633
C7: C6 2.632, C8 2.626, H17 2.041
C8: C7 2.626, C9 2.613, H18 2.042
C9: C8 2.613, F10 2.540, C11 2.612
F10: C9 2.540
C11: C9 2.612, C12 2.627, H19 2.040
C12: C6 2.633, C11 2.627, H20 2.045

Triple bond: C1#C2
Aromatic bonds: C6:C7, C6:C12, C7:C8, C8:C9, C9:C11, C11:C12

20
C#C[C@@H]1N[C@@H]1c1ccc(F)cc1
C -1.425 5.815 -0.760
C 0.512 4.770 -0.175
C 2.801 3.512 0.585
N 4.080 1.946 -1.327
C 2.916 0.694 0.844
C 0.688 -0.943 0.365
C -0.494 -1.000 -1.986
C -2.603 -2.513 -2.382
C -3.505 -3.953 -0.397
F -5.544 -5.420 -0.771
C -2.376 -3.945 1.958
C -0.265 -2.425 2.322
H -3.131 6.729 -1.291
H 3.984 4.580 1.868
H 5.975 2.063 -1.092
H 4.161 0.029 2.327
H 0.259 0.140 -3.502
H -3.541 -2.586 -4.194
H -3.137 -5.105 3.454
H 0.647 -2.396 4.152